# Calculated tautomers (gas phase, 298.15 K, machine-learned potential, ±0.02 eV)

tautomer A: tautomer B; ΔH (A to B) (eV); ΔG (A to B) (eV); B at equilibrium (%)
COC(O)=CC=Cc1cccc(Br)c1: COC(=O)CC=Cc1cccc(Br)c1; -0.807; -0.819; >99
CS(=O)(=O)OC1CCCC1=C(N)O: CS(=O)(=O)OC1CCCC1C(N)=O; -0.800; -0.804; >99
CS(=O)(=O)OC1CCCC1C(=N)O: CS(=O)(=O)OC1CCCC1C(N)=O; -0.590; -0.619; >99
COC(O)=C1CC1C=O: COC(=O)C1CC1C=O; -1.622; -1.606; >99
COC(=O)C1CC1=CO: COC(=O)C1CC1C=O; -0.951; -0.946; >99
COC(O)=C1CC1=CO: COC(=O)C1CC1C=O; -2.368; -2.336; >99
COCOC(O)C(=N)N(C)C: COCOC(=O)C(N)N(C)C; -0.374; -0.402; >99
COCOC(O)=C(N)N(C)C: COCOC(=O)C(N)N(C)C; -0.993; -0.966; >99
C=C(O)Nc1cc(NC(=C)O)cc(N(C)C)c1: CC(=O)Nc1cc(NC(C)=O)cc(N(C)C)c1; -2.151; -2.207; >99
CC(O)=Nc1cc(N=C(C)O)cc(N(C)C)c1: CC(=O)Nc1cc(NC(C)=O)cc(N(C)C)c1; -0.936; -0.979; >99
C=C(O)Nc1cc(N=C(C)O)cc(N(C)C)c1: CC(=O)Nc1cc(NC(C)=O)cc(N(C)C)c1; -1.523; -1.576; >99
C=C(O)Nc1cc(NC(C)=O)cc(N(C)C)c1: CC(=O)Nc1cc(NC(C)=O)cc(N(C)C)c1; -1.074; -1.100; >99
C=C(O)OCOP(=O)(O)O: CC(=O)OCOP(=O)(O)O; -1.135; -1.174; >99